Reaction enthalpies from bond strengths, computed (gas phase, 298.15 K, bond dissociation enthalpies in kJ/mol, from a machine-learned potential, ±2 kJ/mol):

FC(F)(F)c1cc(C2CC2)cc(C(F)(F)F)c1 + chlorine (ClCl) → hydrogen chloride (Cl) + FC(F)(F)c1cc(C2CC2Cl)cc(C(F)(F)F)c1; broken H-C in FC(F)(F)c1cc(C2CC2)cc(C(F)(F)F)c1 454.3, Cl-Cl in chlorine (ClCl) 242.0; formed H-Cl in hydrogen chloride (Cl) 431.1, C-Cl in FC(F)(F)c1cc(C2CC2Cl)cc(C(F)(F)F)c1 375.6; ΔH 696.3 - 806.7 = -110.4 kJ/mol

CC(C)C1CCCC1[N+](=O)[O-] + methane (C) → CC(C)C1CCCC1C + O=[NH+][O-]; broken C-N in CC(C)C1CCCC1[N+](=O)[O-] 257.8, C-H in methane (C) 438.0; formed C-C in CC(C)C1CCCC1C 360.2, N-H in O=[NH+][O-] 294.5; ΔH 695.8 - 654.7 = 41.1 kJ/mol

N#CCNS(=O)(=O)CBr + methane (C) → CCNS(=O)(=O)CBr + hydrogen cyanide (C#N); broken C-C in N#CCNS(=O)(=O)CBr 466.7, C-H in methane (C) 438.0; formed C-C in CCNS(=O)(=O)CBr 359.7, C-H in hydrogen cyanide (C#N) 528.3; ΔH 904.7 - 888.0 = 16.7 kJ/mol